Computed effects of one substituent (gas phase, 298.15 K, ±0.5 kcal/mol)

**Addition of hydrogen cyanide to the carbonyl group with C#N**

substituent	molecule	product	reaction enthalpy (kcal/mol)
ethynyl	C#CCC(=O)c1cccc(SC)c1	C#CCC(O)(C#N)c1cccc(SC)c1	-9.4
benzyl	CSc1cccc(C(=O)CCc2ccccc2)c1	CSc1cccc(C(O)(C#N)CCc2ccccc2)c1	-8.9
hydroxy	CSc1cccc(C(=O)CO)c1	CSc1cccc(C(O)(C#N)CO)c1	-8.4
methyl	CCC(=O)c1cccc(SC)c1	CCC(O)(C#N)c1cccc(SC)c1	-8.2
tert-butyl	CSc1cccc(C(=O)CC(C)(C)C)c1	CSc1cccc(C(O)(C#N)CC(C)(C)C)c1	-6.4

**Bond dissociation enthalpy**

substituent	molecule	product	bond dissociation enthalpy (kcal/mol)
tert-butyl	CC(C)(C)COCCO	CC(C)(C)CO[CH]CO + [H]	95.9
H	COCCO	CO[CH]CO + [H]	95.9
ethyl	CCCOCCO	CCCO[CH]CO + [H]	95.9
hydroxymethyl	OCCOCCO	OC[CH]OCCO + [H]	96.6
methoxy	COCOCCO	COCO[CH]CO + [H]	97.4

**Proton affinity**

substituent	molecule	product	proton affinity (kcal/mol)
trifluoromethyl	O=C(OCCl)OCC(F)(F)F	O=C(OCCl)[OH+]CC(F)(F)F	162.9
cyanomethyl	N#CCCOC(=O)OCCl	N#CCC[OH+]C(=O)OCCl	169.1
mercapto	O=C(OCS)OCCl	O=C(OCCl)[OH+]CS	171.7
formyl	O=CCOC(=O)OCCl	O=CC[OH+]C(=O)OCCl	175.3
carboxy	O=C(O)COC(=O)OCCl	O=C(O)C[OH+]C(=O)OCCl	177.0